Interaction energies, calculated (gas phase, molecules kept rigid in the shapes that they have in contact, zero with the same shapes far apart, from a machine-learned potential, ±0.4 kJ/mol)

CS/C=C/C=O and methyl formate (COC=O), C···O

{"distance_angstrom": 2.58, "interaction_energy_kj_per_mol": -8}
{"distance_angstrom": 2.78, "interaction_energy_kj_per_mol": -16}
{"distance_angstrom": 2.98, "interaction_energy_kj_per_mol": -18}
{"distance_angstrom": 3.18, "interaction_energy_kj_per_mol": -17}
{"distance_angstrom": 3.38, "interaction_energy_kj_per_mol": -15}
{"distance_angstrom": 3.68, "interaction_energy_kj_per_mol": -12}
{"distance_angstrom": 3.98, "interaction_energy_kj_per_mol": -9}
{"distance_angstrom": 4.48, "interaction_energy_kj_per_mol": -6}
{"distance_angstrom": 4.98, "interaction_energy_kj_per_mol": -4}
{"distance_angstrom": 5.98, "interaction_energy_kj_per_mol": -2}
{"distance_angstrom": 6.98, "interaction_energy_kj_per_mol": -1}
{"distance_angstrom": 8.98, "interaction_energy_kj_per_mol": -1}

pyridine (c1ccncc1) and formaldehyde (C=O), N···C

{"distance_angstrom": 2.36, "interaction_energy_kj_per_mol": -10}
{"distance_angstrom": 2.56, "interaction_energy_kj_per_mol": -18}
{"distance_angstrom": 2.76, "interaction_energy_kj_per_mol": -20}
{"distance_angstrom": 2.96, "interaction_energy_kj_per_mol": -19}
{"distance_angstrom": 3.16, "interaction_energy_kj_per_mol": -17}
{"distance_angstrom": 3.46, "interaction_energy_kj_per_mol": -13}
{"distance_angstrom": 3.76, "interaction_energy_kj_per_mol": -10}
{"distance_angstrom": 4.26, "interaction_energy_kj_per_mol": -6}
{"distance_angstrom": 4.76, "interaction_energy_kj_per_mol": -4}
{"distance_angstrom": 5.76, "interaction_energy_kj_per_mol": -2}
{"distance_angstrom": 6.76, "interaction_energy_kj_per_mol": -1}
{"distance_angstrom": 8.76, "interaction_energy_kj_per_mol": 0}

CP(C)[C@@H]1C=N1 and furan (c1ccoc1), P···C

{"distance_angstrom": 3.36, "interaction_energy_kj_per_mol": -10}
{"distance_angstrom": 3.56, "interaction_energy_kj_per_mol": -17}
{"distance_angstrom": 3.76, "interaction_energy_kj_per_mol": -19}
{"distance_angstrom": 3.96, "interaction_energy_kj_per_mol": -18}
{"distance_angstrom": 4.16, "interaction_energy_kj_per_mol": -16}
{"distance_angstrom": 4.46, "interaction_energy_kj_per_mol": -13}
{"distance_angstrom": 4.76, "interaction_energy_kj_per_mol": -10}
{"distance_angstrom": 5.26, "interaction_energy_kj_per_mol": -7}
{"distance_angstrom": 5.76, "interaction_energy_kj_per_mol": -4}
{"distance_angstrom": 6.76, "interaction_energy_kj_per_mol": -2}
{"distance_angstrom": 7.76, "interaction_energy_kj_per_mol": -1}
{"distance_angstrom": 9.76, "interaction_energy_kj_per_mol": 0}

C=C[C@@H]1C[C@@H]1[SiH3] and chloroform (ClC(Cl)Cl), Si···Cl

{"distance_angstrom": 3.60, "interaction_energy_kj_per_mol": -9}
{"distance_angstrom": 3.80, "interaction_energy_kj_per_mol": -15}
{"distance_angstrom": 4.00, "interaction_energy_kj_per_mol": -16}
{"distance_angstrom": 4.20, "interaction_energy_kj_per_mol": -15}
{"distance_angstrom": 4.40, "interaction_energy_kj_per_mol": -14}
{"distance_angstrom": 4.70, "interaction_energy_kj_per_mol": -11}
{"distance_angstrom": 5.00, "interaction_energy_kj_per_mol": -8}
{"distance_angstrom": 5.50, "interaction_energy_kj_per_mol": -5}
{"distance_angstrom": 6.00, "interaction_energy_kj_per_mol": -3}
{"distance_angstrom": 7.00, "interaction_energy_kj_per_mol": -1}
{"distance_angstrom": 8.00, "interaction_energy_kj_per_mol": 0}
{"distance_angstrom": 10.00, "interaction_energy_kj_per_mol": 0}

formate (O=C[O-]) and acetone (CC(C)=O), O···H

{"distance_angstrom": 1.72, "interaction_energy_kj_per_mol": -45}
{"distance_angstrom": 1.92, "interaction_energy_kj_per_mol": -62}
{"distance_angstrom": 2.12, "interaction_energy_kj_per_mol": -66}
{"distance_angstrom": 2.32, "interaction_energy_kj_per_mol": -64}
{"distance_angstrom": 2.52, "interaction_energy_kj_per_mol": -59}
{"distance_angstrom": 2.82, "interaction_energy_kj_per_mol": -50}
{"distance_angstrom": 3.12, "interaction_energy_kj_per_mol": -42}
{"distance_angstrom": 3.62, "interaction_energy_kj_per_mol": -32}
{"distance_angstrom": 4.12, "interaction_energy_kj_per_mol": -24}
{"distance_angstrom": 5.12, "interaction_energy_kj_per_mol": -16}
{"distance_angstrom": 6.12, "interaction_energy_kj_per_mol": -11}
{"distance_angstrom": 8.12, "interaction_energy_kj_per_mol": -6}

O=C(O)C1CC1 and trimethylamine (CN(C)C), C···N

{"distance_angstrom": 2.97, "interaction_energy_kj_per_mol": -9}
{"distance_angstrom": 3.17, "interaction_energy_kj_per_mol": -15}
{"distance_angstrom": 3.37, "interaction_energy_kj_per_mol": -16}
{"distance_angstrom": 3.57, "interaction_energy_kj_per_mol": -16}
{"distance_angstrom": 3.77, "interaction_energy_kj_per_mol": -14}
{"distance_angstrom": 4.07, "interaction_energy_kj_per_mol": -11}
{"distance_angstrom": 4.37, "interaction_energy_kj_per_mol": -9}
{"distance_angstrom": 4.87, "interaction_energy_kj_per_mol": -5}
{"distance_angstrom": 5.37, "interaction_energy_kj_per_mol": -4}
{"distance_angstrom": 6.37, "interaction_energy_kj_per_mol": -2}
{"distance_angstrom": 7.37, "interaction_energy_kj_per_mol": -1}
{"distance_angstrom": 9.37, "interaction_energy_kj_per_mol": 0}